Calculated proton affinities (isolated molecules, 298.15 K, from a machine-learned potential, ±0.5 kcal/mol)

O=[N+]([O-])c1cc(-c2ccccc2)no1:

ion formed: atom, proton affinity (kcal/mol)
O=[N+]([O-])c1cc(-c2ccccc2)[nH+]o1: N, 197.8

C=CC(=O)OCC1CC1:

C=CC(=[OH+])OCC1CC1: O, 202.1
C=CC(=O)[OH+]CC1CC1: O, 183.8

CS(=O)(=O)C1CCSC1:

CS(=O)(=O)C1CC[SH+]C1: S, 203.3
CS(=O)(=[OH+])C1CCSC1: O, 201.3